Bond strengths of CO[SiH2]C1CCC1, calculated (isolated molecules, 298.15 K, ±1.8 kJ/mol)

bond: radicals formed; bond dissociation enthalpy (kJ/mol)
O-Si: methoxy radical, C[O] + [SiH2]C1CCC1; 479.2
C-H: CO[SiH2]C1C[CH]C1 + hydrogen atom, [H]; 417.4
C-H: CO[SiH2]C1[CH]CC1 + hydrogen atom, [H]; 411.7
C-H: [CH2]O[SiH2]C1CCC1 + hydrogen atom, [H]; 404.1
C-H: CO[SiH2][C]1CCC1 + hydrogen atom, [H]; 397.9
C-O: methyl radical, [CH3] + [O][SiH2]C1CCC1; 392.2
Si-H: CO[SiH]C1CCC1 + hydrogen atom, [H]; 389.0
C-Si: CO[SiH2] + [CH]1CCC1; 368.6